## Torsional profiles, computed (isolated molecules, the rest relaxed at each angle, atoms numbered as in the SMILES, hydrogens last, ±0.004 eV)

### CC(C)[C@@](C)(O)C#N

C1-C2-C4-C5 angle (degrees): relative energy (eV)
- -150: 0.143
- -120: 0.319
- -90: 0.138
- -60: 0.024
- -30: 0.143
- 0: 0.290
- 30: 0.110
- 60: 0.000
- 90: 0.102
- 120: 0.252
- 150: 0.121
- 180: 0.017

### C[C@@H](Br)c1ccco1

- -150: 0.077
- -120: 0.055
- -90: 0.067
- -60: 0.068
- -30: 0.010
- 0: 0.011
- 30: 0.098
- 60: 0.199
- 90: 0.097
- 120: 0.014
- 150: 0.015
- 180: 0.083

### CC(=O)C[C@@H](C)C#N

- -150: 0.016
- -120: 0.068
- -90: 0.152
- -60: 0.221
- -30: 0.230
- 0: 0.224
- 30: 0.142
- 60: 0.104
- 90: 0.105
- 120: 0.127
- 150: 0.071
- 180: 0.006